Computed conformers (gas phase, atoms numbered as in the SMILES, hydrogens last, machine-learned potential, ±0.1 kcal/mol):

**C1C[C@@H]2NCOC[C@@H]2CN1**

conformer	shape	relative energy (kcal/mol)
1	N4 on C3 axial; C7 on C8 equatorial; C2 on C3 equatorial; C9 on C8 axial	0.00
2	N4 on C3 equatorial; C7 on C8 axial; C2 on C3 axial; C9 on C8 equatorial	0.95
3	N4 on C3 axial; C7 on C8 equatorial; C2 on C3 equatorial; C9 on C8 axial	3.13
4	differs in other angles	6.64

**C1C[C@@H]2NCS[C@@H]2S1**

conformer	shape	relative energy (kcal/mol)
1	differs in other angles	0.00
2	differs in other angles	0.19
3	differs in other angles	3.19

**C1C[C@@H]2NCSC[C@@H]2N1**

conformer	shape	relative energy (kcal/mol)
1	differs in other angles	0.00
2	differs in other angles	1.29
3	differs in other angles	3.02
4	C2 on C3 axial; N9 on C8 equatorial	3.31
5	C2 on C3 equatorial; N9 on C8 axial	3.74

**C1C[C@@H]2NCSC[C@H]2SCO1**

conformer	shape	relative energy (kcal/mol)
1	C2 on C3 equatorial; S9 on C8 equatorial	0.00
2	C2 on C3 equatorial; S9 on C8 equatorial	0.29
3	differs in other angles	4.09
4	C2 on C3 equatorial; S9 on C8 equatorial	4.82
5	C2 on C3 equatorial; S9 on C8 equatorial	5.84

**C1C[C@@H]2NCSCC[C@@H]2CN1**

conformer	shape	relative energy (kcal/mol)
1	N4 on C3 equatorial; C8 on C9 axial	0.00
2	differs in other angles	1.28
3	differs in other angles	2.37
4	differs in other angles	3.48
5	differs in other angles	5.24

**C1C[C@@H]2NCSCC[C@H]2CN1**

conformer	shape	relative energy (kcal/mol)
1	N4 on C3 equatorial; C8 on C9 equatorial	0.00
2	N4 on C3 equatorial; C8 on C9 equatorial	3.20
3	N4 on C3 equatorial; C8 on C9 equatorial	3.55
4	differs in other angles	4.47
5	differs in other angles	7.65